## Reaction enthalpies from bond strengths (computed, gas phase, 298.15 K, bond dissociation enthalpies in kJ/mol, from a machine-learned potential, ±2 kJ/mol)

C#CC(N)C(=O)NCOC(C)=O + hydrogen, [H][H] → C#CC(N)C=O + CC(=O)OCN; broken C-N in C#CC(N)C(=O)NCOC(C)=O 421.1, H-H in hydrogen, [H][H] 435.4; formed C-H in C#CC(N)C=O 378.2, N-H in CC(=O)OCN 432.5; ΔH 856.5 - 810.7 = 45.8 kJ/mol

O=C1OC(Cl)CC1Cc1ccccc1 + hydrogen, [H][H] → O=C1CCC(Cl)O1 + toluene, Cc1ccccc1; broken C-C in O=C1OC(Cl)CC1Cc1ccccc1 312.0, H-H in hydrogen, [H][H] 435.4; formed C-H in O=C1CCC(Cl)O1 401.7, C-H in toluene, Cc1ccccc1 374.7; ΔH 747.4 - 776.4 = -29.0 kJ/mol

COC(=O)CC(=O)O + methane, C → methyl acetate, COC(C)=O + acetic acid, CC(=O)O; broken C-C in COC(=O)CC(=O)O 366.7, C-H in methane, C 438.0; formed C-C in methyl acetate, COC(C)=O 395.3, C-H in acetic acid, CC(=O)O 412.6; ΔH 804.7 - 807.9 = -3.2 kJ/mol